## Enthalpies of homolysis, calculated (isolated molecules, 298.15 K, some bonds left out, from a machine-learned potential, ±0.02 eV)

### COOCC(=O)NCC(F)(F)F

bond	radicals formed	enthalpy of homolysis (eV)
C-O	methyl radical ([CH3]) + [O]OCC(=O)NCC(F)(F)F	3.045
O-O	methoxy radical (C[O]) + [O]CC(=O)NCC(F)(F)F	1.675
C-O	CO[O] + [CH2]C(=O)NCC(F)(F)F	2.867
C-N	COOC[C]=O + [NH]CC(F)(F)F	4.325
C-N	COOCC([NH])=O + [CH2]C(F)(F)F	4.364
C-C	[CH2]NC(=O)COOC + F[C](F)F	4.018
C-F	COOCC(=O)NC[C](F)F + fluorine atom ([F])	5.549
N-H	COOCC(=O)[N]CC(F)(F)F + hydrogen atom ([H])	4.821
C-H	COOCC(=O)N[CH]C(F)(F)F + hydrogen atom ([H])	4.111

### COOCC(=O)NC[N+](=O)[O-]

bond	radicals formed	enthalpy of homolysis (eV)
C-O	methyl radical ([CH3]) + [O]OCC(=O)NC[N+](=O)[O-]	3.060
O-O	methoxy radical (C[O]) + [O]CC(=O)NC[N+](=O)[O-]	1.682
C-O	CO[O] + [CH2]C(=O)NC[N+](=O)[O-]	2.841
C-N	COOC[C]=O + [NH]C[N+](=O)[O-]	4.251
C-N	COOCC([NH])=O + [CH2][N+](=O)[O-]	4.342
N-H	COOCC(=O)[N]C[N+](=O)[O-] + hydrogen atom ([H])	4.970
C-H	COOCC(=O)N[CH][N+](=O)[O-] + hydrogen atom ([H])	3.821
C-N	[CH2]NC(=O)COOC + O=[N+][O-]	2.381

### COP(=O)(CC(=O)NCC(=O)O)OC

bond	radicals formed	enthalpy of homolysis (eV)
C-O	methyl radical ([CH3]) + COP([O])(=O)CC(=O)NCC(=O)O	4.116
O-P	methoxy radical (C[O]) + CO[P](=O)CC(=O)NCC(=O)O	4.802
C-P	CO[P](=O)OC + [CH2]C(=O)NCC(=O)O	3.968
C-C	[CH2]P(=O)(OC)OC + O=[C]NCC(=O)O	4.003
C-N	COP(=O)(C[C]=O)OC + [NH]CC(=O)O	4.438
C-N	COP(=O)(CC([NH])=O)OC + [CH2]C(=O)O	4.114
C-C	[CH2]NC(=O)CP(=O)(OC)OC + O=[C]O	3.737
C-O	COP(=O)(CC(=O)NC[C]=O)OC + hydroxyl radical ([OH])	4.754
C-H	[CH2]OP(=O)(CC(=O)NCC(=O)O)OC + hydrogen atom ([H])	4.351
C-H	COP(=O)([CH]C(=O)NCC(=O)O)OC + hydrogen atom ([H])	4.230
N-H	COP(=O)(CC(=O)[N]CC(=O)O)OC + hydrogen atom ([H])	4.946
C-H	COP(=O)(CC(=O)N[CH]C(=O)O)OC + hydrogen atom ([H])	3.745
O-H	COP(=O)(CC(=O)NCC([O])=O)OC + hydrogen atom ([H])	4.864